Calculated effects of one substituent (isolated molecules, 298.15 K, ±1.9 kJ/mol)

Bond dissociation enthalpy

substituent	molecule	product	bond dissociation enthalpy (kJ/mol)
cyclopropyl	C=Cc1ccc(C2CC2)cc1	C=Cc1c[c]c(C2CC2)cc1 + [H]	469.0
trifluoromethyl	C=Cc1ccc(C(F)(F)F)cc1	C=Cc1c[c]c(C(F)(F)F)cc1 + [H]	477.7
methoxycarbonyl	C=Cc1ccc(C(=O)OC)cc1	C=Cc1c[c]c(C(=O)OC)cc1 + [H]	475.4
acetoxy	C=Cc1ccc(OC(C)=O)cc1	C=Cc1c[c]c(OC(C)=O)cc1 + [H]	475.3
4-aminophenyl	C=Cc1ccc(-c2ccc(N)cc2)cc1	C=Cc1c[c]c(-c2ccc(N)cc2)cc1 + [H]	469.5

substituent	molecule	product	bond dissociation enthalpy (kJ/mol)
ethynyl	C#CCNCN	C#CCN[CH]N + [H]	389.0
methyl	CCNCN	CCN[CH]N + [H]	382.7
isopropyl	CC(C)CNCN	CC(C)CN[CH]N + [H]	379.3
bromo	NCNCBr	N[CH]NCBr + [H]	384.4
formyl	NCNCC=O	N[CH]NCC=O + [H]	384.3

Proton affinity

substituent	molecule	product	proton affinity (kJ/mol)
aminomethyl	NCCC(N)C(N)=O	NCCC([NH3+])C(N)=O	976.6
cyanomethyl	N#CCCC(N)C(N)=O	N#CCCC([NH3+])C(N)=O	913.4
bromo	NC(=O)C(N)CBr	NC(=O)C([NH3+])CBr	904.3
4-cyanophenyl	N#Cc1ccc(CC(N)C(N)=O)cc1	N#Cc1ccc(CC([NH3+])C(N)=O)cc1	908.5
H	CC(N)C(N)=O	CC([NH3+])C(N)=O	922.1